Calculated geometry (isolated molecules, Å, at the energy minimum)

15
C4H9NSi
H -2.021 0.667 1.997
Si -2.388 0.897 -0.519
H 0.265 -0.021 -0.993
H 2.445 -0.920 -1.766
C -1.496 0.518 1.060
N 2.817 -0.857 -0.834
H 3.530 -1.540 -0.649
H 2.274 -0.836 1.172
H -1.674 1.915 -1.322
H 0.207 -0.131 2.113
C 0.638 -0.203 0.011
H -3.737 1.408 -0.209
H -2.528 -0.305 -1.370
C 1.895 -0.656 0.174
C -0.227 0.063 1.135

Structure: N/C=C/C=C\[SiH3]